**Tautomers, computed (gas phase, 298.15 K, machine-learned potential, ±0.5 kcal/mol)**

| tautomer A | tautomer B | ΔH (A to B) (kcal/mol) | ΔG (A to B) (kcal/mol) |
| --- | --- | --- | --- |
| Nc1cnc(N)cn1 | N=c1cnc(N)c[nH]1 | 18.3 | 17.9 |
| CC(=O)CN=C=S | CC(O)=CN=C=S | 3.4 | 4.4 |
| CC(=O)CN=C=S | C=C(O)CN=C=S | 11.2 | 11.9 |
| NC(=O)C1CCN(C(N)=O)C1 | NC(=O)N1CCC(=C(N)O)C1 | 25.0 | 23.5 |
| NC(=O)C1CCN(C(N)=O)C1 | N=C(O)N1CCC(=C(N)O)C1 | 39.7 | 38.4 |
| NC(=O)C1CCN(C(N)=O)C1 | N=C(O)C1CCN(C(N)=O)C1 | 13.7 | 12.8 |
| NC(=O)C1CCN(C(N)=O)C1 | N=C(O)C1CCN(C(=N)O)C1 | 28.7 | 27.6 |
| NCCC(=O)c1cccc([N+](=O)[O-])c1 | NCC=C(O)c1cccc([N+](=O)[O-])c1 | 5.9 | 6.3 |